Calculated effects of one substituent (isolated molecules, 298.15 K, ±0.6 kcal/mol)

Bond dissociation enthalpy

substituent,molecule,product,bond dissociation enthalpy (kcal/mol)
amino,CC(N)CC(F)(F)F,C[C](N)CC(F)(F)F + [H],91.0
phosphono,CC(CC(F)(F)F)P(=O)(O)O,C[C](CC(F)(F)F)P(=O)(O)O + [H],95.4
benzyl,CC(Cc1ccccc1)CC(F)(F)F,C[C](Cc1ccccc1)CC(F)(F)F + [H],96.3
aminomethyl,CC(CN)CC(F)(F)F,C[C](CN)CC(F)(F)F + [H],97.0
H,CCCC(F)(F)F,C[CH]CC(F)(F)F + [H],99.5

Deprotonation enthalpy

substituent,molecule,product,deprotonation enthalpy (kcal/mol)
carbamoyl,C#CC(N)C(=O)OCC(N)=O,C#C[C-](N)C(=O)OCC(N)=O,341.3
methylthio,C#CC(N)C(=O)OCSC,C#C[C-](N)C(=O)OCSC,347.7
phenyl,C#CC(N)C(=O)OCc1ccccc1,C#C[C-](N)C(=O)OCc1ccccc1,350.3
ethyl,C#CC(N)C(=O)OCCC,C#C[C-](N)C(=O)OCCC,352.8
methyl,C#CC(N)C(=O)OCC,C#C[C-](N)C(=O)OCC,353.5

Proton affinity

substituent,molecule,product,proton affinity (kcal/mol)
isopropyl,COC(=O)COC(=O)C(O)C(C)C,COC(=O)COC(=O)C([OH2+])C(C)C,201.3
cyclopropyl,COC(=O)COC(=O)C(O)C1CC1,COC(=O)COC(=O)C([OH2+])C1CC1,202.9
acetyl,COC(=O)COC(=O)C(O)C(C)=O,COC(=O)COC(=O)C([OH2+])C(C)=O,204.0
methoxycarbonyl,COC(=O)COC(=O)C(O)C(=O)OC,COC(=O)COC(=O)C([OH2+])C(=O)OC,204.9
benzyl,COC(=O)COC(=O)C(O)Cc1ccccc1,COC(=O)COC(=O)C([OH2+])Cc1ccccc1,205.9